Calculated conformers (gas phase, atoms numbered as in the SMILES, hydrogens last, from a machine-learned potential, ±0.4 kJ/mol)

C=C[C@H](N)O/C=C/O:

conformer: shape, ΔE (kJ/mol)
1: C1-C2-C3-N4 -18°; C2-C3-N4-H13 179°; C2-C3-O5-C6 -168°; C3-O5-C6-C7 -125°; C6-C7-O8-H17 1°, 0.0
2: C1-C2-C3-N4 -19°; C2-C3-N4-H13 179°; C2-C3-O5-C6 -169°; C3-O5-C6-C7 -131°; C6-C7-O8-H17 171°, 2.6
3: C1-C2-C3-N4 116°; C2-C3-N4-H13 -179°; C2-C3-O5-C6 -84°; C3-O5-C6-C7 16°; C6-C7-O8-H17 2°, 2.8
4: C1-C2-C3-N4 129°; C2-C3-N4-H13 180°; C2-C3-O5-C6 -167°; C3-O5-C6-C7 -129°; C6-C7-O8-H17 -177°, 3.1
5: C1-C2-C3-N4 112°; C2-C3-N4-H13 -180°; C2-C3-O5-C6 -79°; C3-O5-C6-C7 -131°; C6-C7-O8-H17 0°, 3.2

C=C[C@H](OC(=O)C[SiH3])C(N)=O:

1: C1-C2-C3-O4 -114°; C2-C3-O4-C5 149°; C3-O4-C5-O6 5°; O4-C5-C7-Si8 90°; C2-C3-C9-N10 -162°; hydrogen bond N10-H···O6 2.10 Å, 0.0
2: C1-C2-C3-O4 -107°; C2-C3-O4-C5 90°; C3-O4-C5-O6 3°; O4-C5-C7-Si8 -78°; C2-C3-C9-N10 134°, 1.7
3: C1-C2-C3-O4 -10°; C2-C3-O4-C5 148°; C3-O4-C5-O6 3°; O4-C5-C7-Si8 -85°; C2-C3-C9-N10 -177°; hydrogen bond N10-H···O6 2.07 Å, 1.9
4: C1-C2-C3-O4 -123°; C2-C3-O4-C5 -73°; C3-O4-C5-O6 13°; O4-C5-C7-Si8 85°; C2-C3-C9-N10 -35°, 2.2
5: C1-C2-C3-O4 -131°; C2-C3-O4-C5 156°; C3-O4-C5-O6 1°; O4-C5-C7-Si8 -90°; C2-C3-C9-N10 97°, 3.1

C[Si](C)(C)/C=C\C(=O)CCO:

1: C1-Si2-C5-C6 -59°; C5-C6-C7-O8 -6°; C6-C7-C9-C10 -177°; C7-C9-C10-O11 -64°; C9-C10-O11-H27 66°; hydrogen bond O11-H···O8 2.17 Å, 0.0
2: C1-Si2-C5-C6 179°; C5-C6-C7-O8 1°; C6-C7-C9-C10 180°; C7-C9-C10-O11 -180°; C9-C10-O11-H27 -180°, 10.1
3: C1-Si2-C5-C6 -68°; C5-C6-C7-O8 8°; C6-C7-C9-C10 -103°; C7-C9-C10-O11 65°; C9-C10-O11-H27 -172°, 13.2

NCN(C(=O)NC1CC1)c1cc(Br)c(OB(O)O)c(N)c1/C=N/O:

1: H25-N1-C2-N3 -60°; N1-C2-N3-C4 74°; C2-N3-C4-O5 -5°; N3-C4-N6-C7 171°; C4-N6-C7-C8 147°; hydrogen bond N20-H···N23 1.98 Å, 0.0
2: H25-N1-C2-N3 -84°; N1-C2-N3-C4 70°; C2-N3-C4-O5 0°; N3-C4-N6-C7 -177°; C4-N6-C7-C8 -150°; hydrogen bond N20-H···N23 1.96 Å, 0.8
3: H25-N1-C2-N3 77°; N1-C2-N3-C4 -71°; C2-N3-C4-O5 2°; N3-C4-N6-C7 -175°; C4-N6-C7-C8 36°; hydrogen bond N20-H···N23 1.95 Å, 1.2
4: H25-N1-C2-N3 -174°; N1-C2-N3-C4 70°; C2-N3-C4-O5 168°; N3-C4-N6-C7 -176°; C4-N6-C7-C8 -152°; hydrogen bond N6-H···N1 2.13 Å; hydrogen bond N20-H···N23 1.97 Å, 12.6
5: H25-N1-C2-N3 169°; N1-C2-N3-C4 69°; C2-N3-C4-O5 -2°; N3-C4-N6-C7 170°; C4-N6-C7-C8 81°; hydrogen bond N20-H···N23 1.96 Å, 12.9

C#Cc1noc(C(=O)Cc2[nH]nnc2[P@](C)[C@](N)(Cl)SC)n1:

1: O5-C6-C7-O8 -34°; C6-C7-C9-C10 -28°; C7-C9-C10-N11 96°; N13-C14-P15-C16 2°; C14-P15-C17-N18 -80°, 0.0
2: O5-C6-C7-O8 -2°; C6-C7-C9-C10 -175°; C7-C9-C10-N11 -13°; N13-C14-P15-C16 4°; C14-P15-C17-N18 -80°; hydrogen bond N11-H···O8 2.15 Å, 8.0
3: O5-C6-C7-O8 2°; C6-C7-C9-C10 -74°; C7-C9-C10-N11 -62°; N13-C14-P15-C16 51°; C14-P15-C17-N18 58°; hydrogen bond N18-H···N13 2.13 Å, 8.0
4: O5-C6-C7-O8 -7°; C6-C7-C9-C10 -111°; C7-C9-C10-N11 -110°; N13-C14-P15-C16 5°; C14-P15-C17-N18 -71°; hydrogen bond N18-H···N22 2.24 Å, 9.1
5: O5-C6-C7-O8 -179°; C6-C7-C9-C10 -174°; C7-C9-C10-N11 -17°; N13-C14-P15-C16 34°; C14-P15-C17-N18 56°; hydrogen bond N11-H···O8 2.14 Å; hydrogen bond N18-H···N13 2.23 Å, 9.4

C#Cc1noc(C(=O)Cc2[nH]nnc2[P@](C)[C@@](N)(Cl)SC)n1:

1: O5-C6-C7-O8 -2°; C6-C7-C9-C10 173°; C7-C9-C10-N11 13°; N13-C14-P15-C16 -175°; C14-P15-C17-N18 -68°; hydrogen bond N11-H···O8 2.08 Å; hydrogen bond N18-H···N13 2.29 Å, 0.0
2: O5-C6-C7-O8 178°; C6-C7-C9-C10 -170°; C7-C9-C10-N11 -23°; N13-C14-P15-C16 28°; C14-P15-C17-N18 54°; hydrogen bond N11-H···O8 2.18 Å; hydrogen bond N18-H···N13 2.25 Å, 3.8
3: O5-C6-C7-O8 2°; C6-C7-C9-C10 -162°; C7-C9-C10-N11 -28°; N13-C14-P15-C16 14°; C14-P15-C17-N18 173°; hydrogen bond N11-H···O8 2.19 Å, 9.4
4: O5-C6-C7-O8 -1°; C6-C7-C9-C10 -171°; C7-C9-C10-N11 -18°; N13-C14-P15-C16 4°; C14-P15-C17-N18 -72°; hydrogen bond N11-H···O8 2.17 Å, 10.7
5: O5-C6-C7-O8 -4°; C6-C7-C9-C10 -141°; C7-C9-C10-N11 -60°; N13-C14-P15-C16 -108°; C14-P15-C17-N18 74°, 11.2